Geometry and vibrations, computed (isolated molecules, Å, at the energy minimum)

CC(=O)O/C(=C/c1ccccc1)C1CC1, C13H14O2

Harmonic vibrations (cm^-1): 32, 37, 54, 72, 86, 106, 113, 165, 204, 252, 281, 321, 378, 390, 412, 508, 522, 585, 619, 627, 633, 706, 724, 734, 773, 807, 836, 849, 858, 893, 926, 939, 953, 964, 988, 1004, 1018, 1028, 1051, 1058, 1071, 1086, 1092, 1107, 1136, 1155, 1173, 1201, 1204, 1222, 1241, 1268, 1321, 1340, 1359, 1409, 1429, 1474, 1481, 1481, 1488, 1514, 1533, 1624, 1652, 1719, 1809, 3066, 3141, 3148, 3153, 3166, 3174, 3178, 3183, 3183, 3193, 3204, 3211, 3235, 3248
Zero-point energy: 149.5 kcal/mol
Entropy at 298.15 K (vibrations below 60 cm^-1 counted as 60): 504.6 J/(mol K)
Rotational constants (GHz): 1.284, 0.326, 0.297

29
CC(=O)O/C(=C/c1ccccc1)C1CC1
C -3.6055 -0.5914 -2.8242
C -2.8121 -0.0820 -1.6600
O -3.1985 0.6962 -0.8306
O -1.5710 -0.6246 -1.6578
C -0.6880 -0.1510 -0.6693
C -0.1995 -1.0791 0.1589
C 0.7608 -0.8734 1.2487
C 1.6626 -1.8982 1.5533
C 2.5910 -1.7521 2.5755
C 2.6231 -0.5807 3.3242
C 1.7139 0.4355 3.0483
C 0.7887 0.2910 2.0224
C -0.3321 1.2790 -0.7794
C 1.1135 1.6842 -0.8093
C 0.3011 1.7385 -2.0692
H -3.5764 -1.6781 -2.8465
H -3.1589 -0.2291 -3.7483
H -4.6275 -0.2396 -2.7447
H -0.5333 -2.0965 -0.0064
H 1.6365 -2.8127 0.9750
H 3.2849 -2.5527 2.7899
H 3.3409 -0.4655 4.1238
H 1.7189 1.3401 3.6400
H 0.0715 1.0752 1.8303
H -1.0299 1.9680 -0.3255
H 1.8491 0.8996 -0.7215
H 1.3768 2.6136 -0.3280
H 0.0061 2.7028 -2.4531
H 0.4934 0.9832 -2.8164

CC(=O)O/C=C(\B(O)O)C1CC1, C7H11BO4

Harmonic vibrations (cm^-1): 32, 52, 64, 85, 108, 113, 191, 220, 267, 295, 310, 337, 423, 438, 490, 571, 585, 594, 626, 667, 709, 713, 794, 838, 879, 884, 934, 950, 1004, 1031, 1046, 1058, 1071, 1086, 1097, 1120, 1138, 1207, 1212, 1247, 1262, 1328, 1402, 1411, 1431, 1436, 1469, 1481, 1489, 1512, 1666, 1830, 3065, 3139, 3143, 3154, 3159, 3185, 3218, 3247, 3259, 3826, 3852
Zero-point energy: 115.0 kcal/mol
Entropy at 298.15 K (vibrations below 60 cm^-1 counted as 60): 472.5 J/(mol K)
Rotational constants (GHz): 1.658, 0.516, 0.407

23
CC(=O)O/C=C(\B(O)O)C1CC1
C 2.8630 -2.9606 0.1801
C 1.5967 -2.4522 0.7940
O 1.0059 -2.9388 1.7140
O 1.1841 -1.3180 0.1486
C 0.0162 -0.7117 0.5992
C -0.4591 0.4015 0.0247
B 0.2751 1.0875 -1.1871
O -0.2667 2.2094 -1.7428
O 1.4380 0.6228 -1.7221
C -1.7154 0.9313 0.6219
C -1.9906 2.4092 0.7538
C -2.7988 1.5833 -0.2019
H 3.6430 -2.2075 0.2754
H 2.7083 -3.1495 -0.8802
H 3.1634 -3.8722 0.6828
H -0.4405 -1.2253 1.4322
H 0.2777 2.5240 -2.4682
H 1.7383 -0.1702 -1.2715
H -2.0833 0.3346 1.4473
H -1.2736 3.0885 0.3225
H -2.4562 2.7395 1.6697
H -3.8186 1.3459 0.0600
H -2.6070 1.7286 -1.2524